# Conformers, computed (gas phase, atoms numbered as in the SMILES, hydrogens last, machine-learned potential, ±0.1 kcal/mol)

## C=CCC(=O)/C=C(/O)OC

conformer,shape,relative energy (kcal/mol)
1,C1-C2-C3-C4 -127°; C2-C3-C4-O5 -97°; C3-C4-C6-C7 5°; C6-C7-O8-H17 4°; C6-C7-O9-C10 -160°,0.00
2,C1-C2-C3-C4 -129°; C2-C3-C4-O5 -4°; C3-C4-C6-C7 1°; C6-C7-O8-H17 2°; C6-C7-O9-C10 -175°,0.06
3,C1-C2-C3-C4 -114°; C2-C3-C4-O5 105°; C3-C4-C6-C7 -7°; C6-C7-O8-H17 0°; C6-C7-O9-C10 -177°,0.22
4,C1-C2-C3-C4 15°; C2-C3-C4-O5 -104°; C3-C4-C6-C7 0°; C6-C7-O8-H17 4°; C6-C7-O9-C10 -156°,0.56

## C=CCC(=O)/C=C(/O)P(C)C

conformer,shape,relative energy (kcal/mol)
1,C1-C2-C3-C4 -120°; C2-C3-C4-O5 -79°; C3-C4-C6-C7 172°; C6-C7-O8-H18 -177°; C6-C7-P9-C10 179°,0.00
2,C1-C2-C3-C4 -129°; C2-C3-C4-O5 -6°; C3-C4-C6-C7 -177°; C6-C7-O8-H18 -179°; C6-C7-P9-C10 -56°,1.61
3,C1-C2-C3-C4 10°; C2-C3-C4-O5 -105°; C3-C4-C6-C7 -174°; C6-C7-O8-H18 -177°; C6-C7-P9-C10 48°,2.44
4,C1-C2-C3-C4 -128°; C2-C3-C4-O5 -7°; C3-C4-C6-C7 7°; C6-C7-O8-H18 1°; C6-C7-P9-C10 -123°,2.88